## Computed bonds broken and formed (isolated molecules, 298.15 K, bond dissociation enthalpies in kcal/mol, from a machine-learned potential, ±0.6 kcal/mol)

COC(Cc1ccccc1)(OC)C1CO1 + CCl -> C + COC(Cc1cccc(Cl)c1)(OC)C1CO1
Broken: H-C in COC(Cc1ccccc1)(OC)C1CO1 112.4, C-Cl in CCl 83.6
Formed: H-C in C 104.7, C-Cl in COC(Cc1cccc(Cl)c1)(OC)C1CO1 96.3
ΔH = 196.0 - 201.0 = -5.0 kcal/mol

COC(Cc1ccco1)(OC)C(C)C + ClCl -> CC(C)Cl + COC(Cl)(Cc1ccco1)OC
Broken: C-C in COC(Cc1ccco1)(OC)C(C)C 84.4, Cl-Cl in ClCl 57.8
Formed: C-Cl in CC(C)Cl 85.3, C-Cl in COC(Cl)(Cc1ccco1)OC 85.7
ΔH = 142.2 - 171.0 = -28.8 kcal/mol

COC(Cc1cccs1)OC + F -> CF + COC(O)Cc1cccs1
Broken: C-O in COC(Cc1cccs1)OC 82.8, F-H in F 136.3
Formed: C-F in CF 110.3, O-H in COC(O)Cc1cccs1 107.5
ΔH = 219.1 - 217.8 = 1.3 kcal/mol